# Reaction thermochemistry, computed (isolated molecules, 298.15 K, from a machine-learned potential, ±0.9 kcal/mol)

reaction	reaction enthalpy (kcal/mol)
CC(C)(C)CC(N)(N)O → CC(C)(C)C=C(N)N + O	13.0
CC(C)(C)CC(N)(N)O + C → CC(C)(C)C + CC(N)(N)O	-2.1
O=C(O)N(c1cccnc1)c1ccccn1 + CN → CNC(=O)N(c1cccnc1)c1ccccn1 + O	-5.9
O=C(O)N(c1cccnc1)c1ccccn1 + ClCl → O=C(O)N(c1ccc(Cl)nc1)c1ccccn1 + Cl	-30.2
CSCNS(=O)(=O)c1cccc(SC)c1 + OO → CSc1cccc(S(=O)(=O)NCS(C)=O)c1 + O	-53.3
CSCNS(=O)(=O)c1cccc(SC)c1 + ClCl → CSCNS(=O)(=O)c1cccc(SCCl)c1 + Cl	-25.7